## Bonds broken and formed, calculated (isolated molecules, 298.15 K, bond dissociation enthalpies in kJ/mol, ±2 kJ/mol)

C#CCN=CCN(C)C + F -> C#CF + CN=CCN(C)C
Broken: C-C in C#CCN=CCN(C)C 464.0, F-H in F 570.3
Formed: C-F in C#CF 542.4, C-H in CN=CCN(C)C 372.1
ΔH = 1034.3 - 914.5 = 119.8 kJ/mol